Computed positions (Å), a relaxed molecule. Atoms in the order of the SMILES, hydrogens last

atom	x (Å)	y (Å)	z (Å)
C1	-0.79	2.49	-4.39
O2	-1.73	1.56	-3.88
C3	-1.29	0.71	-2.92
C4	0.01	0.69	-2.41
C5	0.34	-0.23	-1.42
C6	-0.59	-1.13	-0.93
C7	-0.23	-2.12	0.16
O8	-0.68	-3.44	-0.16
C9	-0.94	-1.77	1.43
C10	-0.53	-0.95	2.41
C11	0.76	-0.23	2.45
O12	1.56	-0.25	1.52
C13	1.05	0.54	3.72
C14	2.34	1.33	3.64
O15	3.47	0.50	3.50
C16	-1.89	-1.10	-1.46
C17	-2.24	-0.20	-2.44
H18	0.05	1.98	-4.87
H19	-0.41	3.15	-3.60
H20	-1.32	3.08	-5.13
H21	0.76	1.37	-2.78
H22	1.35	-0.24	-1.02
H23	0.85	-2.10	0.31
H24	-0.34	-3.65	-1.03
H25	-1.91	-2.24	1.52
H26	-1.18	-0.80	3.26
H27	0.19	1.19	3.92
H28	1.09	-0.18	4.54
H29	2.28	2.04	2.81
H30	2.48	1.90	4.55
H31	3.37	0.07	2.64
H32	-2.63	-1.81	-1.10
H33	-3.24	-0.17	-2.85

Bonds of each atom but hydrogen, with their lengths:
C1: O2 1.42, H18 1.09, H19 1.10, H20 1.08
O2: C1 1.42, C3 1.36
C3: O2 1.36, C4 1.40, C17 1.40
C4: C3 1.40, C5 1.39, H21 1.08
C5: C4 1.39, C6 1.38, H22 1.09
C6: C5 1.38, C7 1.52, C16 1.40
C7: C6 1.52, O8 1.43, C9 1.50, H23 1.09
O8: C7 1.43, H24 0.96
C9: C7 1.50, C10 1.34, H25 1.08
C10: C9 1.34, C11 1.48, H26 1.08
C11: C10 1.48, O12 1.23, C13 1.51
O12: C11 1.23
C13: C11 1.51, C14 1.51, H27 1.10, H28 1.09
C14: C13 1.51, O15 1.41, H29 1.09, H30 1.08
O15: C14 1.41, H31 0.97
C16: C6 1.40, C17 1.38, H32 1.09
C17: C3 1.40, C16 1.38, H33 1.08

Double bonds: C9=C10, C11=O12
Aromatic bonds: C3:C4, C3:C17, C4:C5, C5:C6, C6:C16, C16:C17

SMILES: COc1ccc([C@H](O)/C=C\C(=O)CCO)cc1